Computed vibrations (gas phase, harmonic)

**CC(C)(C)CCc1ccc(C#N)cc1, C13H17N**

Vibrational wavenumbers, cm⁻¹: 22, 29, 47, 101, 129, 149, 188, 234, 258, 276, 280, 325, 337, 345, 405, 407, 416, 428, 480, 505, 549, 566, 657, 715, 733, 771, 777, 837, 854, 861, 941, 950, 954, 960, 972, 975, 989, 1032, 1041, 1072, 1078, 1124, 1162, 1198, 1220, 1232, 1240, 1276, 1289, 1318, 1320, 1340, 1357, 1388, 1403, 1403, 1430, 1444, 1480, 1487, 1493, 1493, 1506, 1515, 1515, 1525, 1547, 1612, 1660, 2280, 3010, 3022, 3024, 3029, 3051, 3051, 3097, 3098, 3099, 3102, 3104, 3109, 3110, 3178, 3179, 3207, 3208
Zero-point energy: 7.289 eV
Entropy at 298.15 K (vibrations below 60 cm^-1 counted as 60): 495.5 J/(mol K)
Rotational constants (GHz): 2.124, 0.252, 0.245

**CCOC(=O)c1ccc(Cl)c(CO)c1CC, C12H15ClO3**

Vibrational wavenumbers, cm⁻¹: 29, 53, 70, 78, 88, 101, 133, 143, 156, 210, 219, 246, 272, 279, 294, 310, 351, 360, 372, 418, 434, 501, 518, 562, 584, 639, 652, 761, 797, 804, 817, 827, 838, 852, 892, 944, 977, 981, 1003, 1059, 1067, 1091, 1111, 1146, 1156, 1172, 1188, 1207, 1224, 1244, 1287, 1303, 1305, 1333, 1361, 1379, 1403, 1409, 1424, 1435, 1451, 1493, 1496, 1498, 1505, 1507, 1516, 1528, 1540, 1620, 1624, 1772, 3041, 3051, 3053, 3068, 3073, 3110, 3111, 3134, 3134, 3142, 3142, 3162, 3211, 3227, 3819
Zero-point energy: 6.875 eV
Entropy at 298.15 K (vibrations below 60 cm^-1 counted as 60): 546.9 J/(mol K)
Rotational constants (GHz): 0.796, 0.267, 0.213

**O=C(Cc1nc(C(F)F)no1)[C@H]1CCC[C@H]2CCN[C@H]21, C13H17F2N3O2**

Vibrational wavenumbers, cm⁻¹: 10, 19, 38, 56, 61, 67, 104, 111, 154, 176, 183, 222, 261, 302, 311, 316, 340, 389, 416, 439, 456, 467, 498, 594, 609, 648, 666, 701, 710, 749, 779, 795, 801, 826, 843, 864, 886, 912, 919, 934, 947, 949, 970, 1002, 1012, 1028, 1052, 1062, 1068, 1078, 1116, 1122, 1123, 1155, 1162, 1168, 1185, 1192, 1222, 1230, 1244, 1254, 1282, 1289, 1313, 1329, 1344, 1346, 1351, 1362, 1364, 1375, 1383, 1383, 1385, 1408, 1414, 1441, 1465, 1474, 1493, 1496, 1500, 1506, 1528, 1584, 1626, 1772, 2989, 3011, 3022, 3033, 3043, 3047, 3055, 3059, 3063, 3076, 3083, 3092, 3101, 3113, 3117, 3127, 3524
Zero-point energy: 8.229 eV
Entropy at 298.15 K (vibrations below 60 cm^-1 counted as 60): 573.9 J/(mol K)
Rotational constants (GHz): 0.509, 0.203, 0.197

**O=C(Cc1nc(C(F)F)no1)[C@H]1CCC[C@H]2CCN[C@@H]21, C13H17F2N3O2**

Vibrational wavenumbers, cm⁻¹: 19, 26, 38, 61, 68, 92, 118, 132, 140, 173, 198, 220, 254, 292, 313, 340, 348, 360, 402, 443, 460, 467, 482, 577, 590, 593, 632, 661, 697, 767, 806, 822, 842, 844, 860, 884, 889, 914, 929, 939, 951, 957, 979, 1011, 1017, 1035, 1066, 1075, 1092, 1098, 1120, 1122, 1127, 1142, 1154, 1159, 1168, 1182, 1211, 1230, 1251, 1269, 1290, 1302, 1323, 1328, 1349, 1350, 1359, 1360, 1380, 1382, 1384, 1385, 1392, 1398, 1418, 1444, 1465, 1479, 1492, 1494, 1501, 1505, 1534, 1581, 1623, 1773, 2940, 2997, 3021, 3023, 3025, 3042, 3044, 3047, 3075, 3077, 3082, 3084, 3094, 3110, 3127, 3138, 3520
Zero-point energy: 8.236 eV
Entropy at 298.15 K (vibrations below 60 cm^-1 counted as 60): 569.5 J/(mol K)
Rotational constants (GHz): 0.575, 0.194, 0.163